Calculated electron affinities of radicals (isolated molecules, 298.15 K, ±2 kJ/mol):

radical,anion,electron affinity (kJ/mol)
C#CC1CCN([NH])CC1,C#CC1CCN([NH-])CC1,30
[S]c1cocc1Cl,[S-]c1cocc1Cl,232
[C]#CC1CCN(N)CC1,[C-]#CC1CCN(N)CC1,294